# Bonds broken and formed (computed, gas phase, 298.15 K, bond dissociation enthalpies in kcal/mol, ±0.6 kcal/mol)

CC(C)c1ccc2ccc(N(C)C)nc2c1 + hydrogen, [H][H] → methane, C + CCc1ccc2ccc(N(C)C)nc2c1
Broken: C-C in CC(C)c1ccc2ccc(N(C)C)nc2c1 75.8, H-H in hydrogen, [H][H] 104.1
Formed: C-H in methane, C 104.7, C-H in CCc1ccc2ccc(N(C)C)nc2c1 86.6
ΔH = 179.9 - 191.3 = -11.4 kcal/mol

COC(=O)c1cccc(CO)n1 + methane, C → Cc1cccc(CO)n1 + methyl formate, COC=O
Broken: C-C in COC(=O)c1cccc(CO)n1 101.6, C-H in methane, C 104.7
Formed: C-C in Cc1cccc(CO)n1 101.2, C-H in methyl formate, COC=O 99.4
ΔH = 206.3 - 200.6 = 5.7 kcal/mol